A distorted molecule: calculated positions (Å) and forces (kJ/mol/Å, ±0.9); atoms in the order of the SMILES, hydrogens last

# CS(=O)(=O)/C=C/C=N/c1ccc(Cl)cc1

Energy above the relaxed shape: 51.8 kJ/mol

atom x y z Fx Fy Fz
C1 -0.937 4.271 -2.562 -86.7 -17.9 31.0
S2 0.632 3.574 -2.216 -1.0 -46.4 21.3
O3 1.067 2.862 -3.362 16.4 -51.5 -80.8
O4 1.450 4.592 -1.667 50.2 80.2 48.7
C5 0.340 2.403 -0.927 -37.4 115.8 1.8
C6 0.432 1.105 -1.143 17.1 -153.7 -30.5
C7 0.204 0.107 -0.079 4.1 81.6 -8.9
N8 0.308 -1.138 -0.330 32.7 77.7 -82.2
C9 0.184 -2.037 0.695 12.5 -97.7 209.8
C10 0.696 -1.819 2.022 -45.0 -1.4 -15.6
C11 0.474 -2.729 3.056 -85.9 -33.7 -350.7
C12 -0.235 -3.906 2.659 191.4 63.8 623.7
Cl13 -0.480 -5.063 4.017 0.3 43.3 -82.8
C14 -0.661 -4.185 1.474 -182.8 -95.8 -454.7
C15 -0.449 -3.236 0.450 -35.1 -27.3 -67.2
H16 -0.792 5.038 -3.331 4.1 -19.8 23.6
H17 -1.606 3.470 -2.928 32.3 46.3 16.4
H18 -1.326 4.713 -1.627 13.3 -13.9 -55.2
H19 0.103 2.862 0.025 -3.0 -12.9 7.8
H20 0.721 0.716 -2.132 -24.0 25.1 48.5
H21 -0.074 0.504 0.915 13.2 -20.7 -25.7
H22 1.238 -0.904 2.204 14.0 6.5 11.6
H23 0.851 -2.567 4.010 40.3 4.2 142.0
H24 -1.219 -5.107 1.236 47.6 58.8 28.3
H25 -0.820 -3.402 -0.565 11.4 -10.7 39.8

Bond to hydrogen, length, relaxed length, force on H away from its neighbour:
C1–H16 1.096 1.087 -29.9
C1–H17 1.106 1.086 -58.5
C1–H18 1.105 1.088 -57.0
C5–H19 1.083 1.082 2.0
C6–H20 1.101 1.081 -58.7
C7–H21 1.106 1.094 -33.8
C10–H22 1.079 1.081 14.5
C11–H23 1.039 1.080 145.7
C14–H24 1.104 1.079 -79.3
C15–H25 1.093 1.080 -39.2